Deprotonation enthalpies (computed, isolated molecules, 298.15 K, ±0.7 kcal/mol):

CC(C)c1nnc(CC(=O)NC#COCC=NO)n1C(C)C:

ion formed,atom,deprotonation enthalpy (kcal/mol)
CC(C)c1nnc(CC(=O)[N-]C#COCC=NO)n1C(C)C,N,331.0
CC(C)c1nnc(CC(=O)NC#COCC=N[O-])n1C(C)C,O,343.7
CC(C)c1nnc([CH-]C(=O)NC#COCC=NO)n1C(C)C,C,347.2

CC(C)c1nnc[nH]1:

ion formed,atom,deprotonation enthalpy (kcal/mol)
CC(C)c1nnc[n-]1,N,338.3

CC(C)c1nnncc1CC1CNc2nncnc2C(Cl)C1:

ion formed,atom,deprotonation enthalpy (kcal/mol)
CC(C)c1nnncc1CC1C[N-]c2nncnc2C(Cl)C1,N,338.2

CC(C)c1nnsc1S:

ion formed,atom,deprotonation enthalpy (kcal/mol)
CC(C)c1nnsc1[S-],S,320.7

CC(C)c1noc2c1OCC2(C#N)S(=O)(=O)NC1(CN)CCN1:

ion formed,atom,deprotonation enthalpy (kcal/mol)
CC(C)c1noc2c1OCC2(C#N)S(=O)(=O)[N-]C1(CN)CCN1,N,325.7

CC(C)c1nsc(OCCC(F)(F)F)c1OC(CBr)NN:

ion formed,atom,deprotonation enthalpy (kcal/mol)
CC(C)c1nsc(OCCC(F)(F)F)c1OC(CBr)N[NH-],N,372.4